Geometry and vibrations of C=C[C@H](OC/C=C/SC)C(=C)C, C10H16OS (calculated, gas phase, Å, at the energy minimum)

Harmonic vibrations (cm^-1): 14, 39, 56, 76, 85, 112, 120, 157, 168, 184, 205, 228, 274, 279, 312, 366, 399, 475, 543, 564, 621, 694, 735, 741, 760, 849, 857, 922, 945, 955, 964, 974, 981, 997, 1014, 1026, 1031, 1036, 1046, 1076, 1148, 1180, 1248, 1269, 1299, 1312, 1317, 1321, 1354, 1359, 1414, 1427, 1448, 1456, 1476, 1482, 1492, 1499, 1516, 1678, 1691, 1704, 2972, 2976, 3001, 3037, 3047, 3100, 3132, 3137, 3139, 3150, 3156, 3165, 3169, 3175, 3228, 3254
Zero-point energy: 6.435 eV
Entropy at 298.15 K (vibrations below 60 cm^-1 counted as 60): 519.7 J/(mol K)
Rotational constants (GHz): 1.411, 0.350, 0.313

28
C=C[C@H](OC/C=C/SC)C(=C)C
H -1.80 0.82 0.68
H 1.17 0.16 -4.39
O -0.25 -0.46 0.19
S -0.94 1.21 -3.91
H 1.84 1.25 1.83
C -0.01 0.37 2.45
H 1.62 -1.86 2.58
H 0.43 1.96 1.08
C 2.14 -1.72 0.55
C 0.00 -0.83 1.53
H -0.77 -1.53 1.86
H 0.22 0.51 -5.84
H -0.20 -0.89 -4.84
C -0.75 0.52 -2.31
C 1.33 -1.52 1.59
C 0.17 0.13 -4.82
C 0.81 1.55 2.01
H 0.25 0.20 -2.04
H 3.08 -2.23 0.67
H -0.69 1.17 4.28
C -1.57 0.00 -0.01
H -2.28 -0.81 0.21
H -2.74 0.77 -1.70
C -1.74 0.46 -1.42
C -0.70 0.34 3.59
H -1.30 -0.52 3.86
H 0.80 2.33 2.77
H 1.86 -1.39 -0.44